A distorted molecule: calculated positions (Å), relaxed positions (Å), forces (kcal/mol/Å, ±0.2) and work on the way back, half of force times distance (kcal/mol); atoms in the order of the SMILES, hydrogens last

C(=C\c1cccs1)/c1cccs1

| atom | x (Å) | y (Å) | z (Å) | x0 (Å) | y0 (Å) | z0 (Å) | Fx (kcal/mol/Å) | Fy (kcal/mol/Å) | Fz (kcal/mol/Å) | work (kcal/mol) |
| --- | --- | --- | --- | --- | --- | --- | --- | --- | --- | --- |
| C1 | 0.575 | -0.297 | -0.249 | 0.563 | -0.294 | -0.225 | -33.2 | 6.9 | 16.2 | 0.4 |
| C2 | -0.573 | 0.265 | 0.198 | -0.559 | 0.297 | 0.224 | 25.4 | 16.8 | 13.4 | 0.6 |
| C3 | -0.641 | 1.303 | 1.229 | -0.627 | 1.303 | 1.260 | 22.8 | -10.0 | -8.7 | 0.0 |
| C4 | -1.737 | 1.933 | 1.694 | -1.766 | 1.917 | 1.726 | -32.7 | 13.0 | 10.9 | 0.5 |
| C5 | -1.474 | 2.885 | 2.740 | -1.512 | 2.862 | 2.753 | -81.2 | -12.0 | -14.3 | 1.6 |
| C6 | -0.205 | 2.926 | 3.061 | -0.185 | 2.955 | 3.055 | 58.3 | 24.2 | 19.8 | 0.9 |
| S7 | 0.747 | 1.917 | 2.077 | 0.762 | 1.897 | 2.095 | 13.1 | -13.1 | -6.2 | 0.2 |
| C8 | 0.638 | -1.321 | -1.232 | 0.629 | -1.302 | -1.260 | -66.0 | 11.5 | -4.7 | 0.5 |
| C9 | 1.707 | -1.895 | -1.718 | 1.767 | -1.909 | -1.734 | 110.7 | -42.7 | -36.1 | 3.9 |
| C10 | 1.504 | -2.849 | -2.802 | 1.511 | -2.861 | -2.756 | -49.3 | 30.2 | 34.3 | 0.4 |
| C11 | 0.157 | -2.958 | -3.080 | 0.181 | -2.966 | -3.043 | 42.0 | 32.0 | 38.4 | 1.1 |
| S12 | -0.786 | -1.920 | -2.078 | -0.764 | -1.911 | -2.078 | 3.9 | 0.6 | 2.0 | 0.0 |
| H13 | 1.505 | -0.038 | 0.198 | 1.522 | -0.016 | 0.201 | 15.1 | 7.0 | 6.3 | 0.2 |
| H14 | -1.522 | 0.006 | -0.211 | -1.517 | 0.020 | -0.205 | -12.3 | -6.8 | -8.1 | -0.1 |
| H15 | -2.745 | 1.731 | 1.342 | -2.747 | 1.688 | 1.337 | 5.0 | -0.6 | -0.8 | 0.0 |
| H16 | -2.297 | 3.419 | 3.238 | -2.276 | 3.445 | 3.243 | 15.6 | -3.3 | -6.5 | 0.1 |
| H17 | 0.266 | 3.607 | 3.764 | 0.290 | 3.586 | 3.786 | -0.3 | -7.8 | -2.1 | 0.1 |
| H18 | 2.763 | -1.674 | -1.361 | 2.751 | -1.672 | -1.357 | -36.2 | -4.2 | -8.5 | 0.2 |
| H19 | 2.249 | -3.428 | -3.251 | 2.274 | -3.439 | -3.253 | 22.6 | -14.1 | -13.5 | 0.4 |
| H20 | -0.286 | -3.604 | -3.745 | -0.296 | -3.603 | -3.768 | -23.4 | -27.5 | -31.9 | 0.5 |

Sum of the work: 11.5 kcal/mol. Energy above the relaxed shape: 11.3 kcal/mol